# Enthalpies of homolysis, computed (isolated molecules, 298.15 K, some bonds left out, from a machine-learned potential, ±0.02 eV)

## COCC1COCO1

{"bond": "C-H", "radicals_formed": "COCC1[CH]OCO1 + hydrogen atom, [H]", "enthalpy_of_homolysis_ev": 4.188}
{"bond": "C-H", "radicals_formed": "[CH2]OCC1COCO1 + hydrogen atom, [H]", "enthalpy_of_homolysis_ev": 4.187}
{"bond": "C-H", "radicals_formed": "COC[C]1COCO1 + hydrogen atom, [H]", "enthalpy_of_homolysis_ev": 4.139}
{"bond": "C-H", "radicals_formed": "CO[CH]C1COCO1 + hydrogen atom, [H]", "enthalpy_of_homolysis_ev": 4.135}
{"bond": "C-H", "radicals_formed": "COCC1CO[CH]O1 + hydrogen atom, [H]", "enthalpy_of_homolysis_ev": 4.067}
{"bond": "C-O", "radicals_formed": "methoxy radical, C[O] + [CH2]C1COCO1", "enthalpy_of_homolysis_ev": 3.761}
{"bond": "C-C", "radicals_formed": "[CH2]OC + [CH]1COCO1", "enthalpy_of_homolysis_ev": 3.653}
{"bond": "C-O", "radicals_formed": "methyl radical, [CH3] + [O]CC1COCO1", "enthalpy_of_homolysis_ev": 3.636}

## CN(C)c1ccnc(Cc2ccccc2)c1

{"bond": "C-H", "radicals_formed": "CN(C)c1ccnc(Cc2cc[c]cc2)c1 + hydrogen atom, [H]", "enthalpy_of_homolysis_ev": 4.887}
{"bond": "C-H", "radicals_formed": "CN(C)c1ccnc(Cc2[c]cccc2)c1 + hydrogen atom, [H]", "enthalpy_of_homolysis_ev": 4.871}
{"bond": "C-H", "radicals_formed": "CN(C)c1[c]cnc(Cc2ccccc2)c1 + hydrogen atom, [H]", "enthalpy_of_homolysis_ev": 4.871}
{"bond": "C-H", "radicals_formed": "CN(C)c1ccnc(Cc2c[c]ccc2)c1 + hydrogen atom, [H]", "enthalpy_of_homolysis_ev": 4.869}
{"bond": "C-H", "radicals_formed": "CN(C)c1[c]c(Cc2ccccc2)ncc1 + hydrogen atom, [H]", "enthalpy_of_homolysis_ev": 4.845}
{"bond": "C-H", "radicals_formed": "CN(C)c1c[c]nc(Cc2ccccc2)c1 + hydrogen atom, [H]", "enthalpy_of_homolysis_ev": 4.643}
{"bond": "C-N", "radicals_formed": "C[N]C + [c]1ccnc(Cc2ccccc2)c1", "enthalpy_of_homolysis_ev": 4.209}
{"bond": "C-C", "radicals_formed": "[CH2]c1cc(N(C)C)ccn1 + phenyl radical, [c]1ccccc1", "enthalpy_of_homolysis_ev": 4.026}
{"bond": "C-H", "radicals_formed": "[CH2]N(C)c1ccnc(Cc2ccccc2)c1 + hydrogen atom, [H]", "enthalpy_of_homolysis_ev": 3.936}
{"bond": "C-C", "radicals_formed": "CN(C)c1c[c]ncc1 + benzyl radical, [CH2]c1ccccc1", "enthalpy_of_homolysis_ev": 3.787}
{"bond": "C-H", "radicals_formed": "CN(C)c1ccnc([CH]c2ccccc2)c1 + hydrogen atom, [H]", "enthalpy_of_homolysis_ev": 3.574}
{"bond": "C-N", "radicals_formed": "methyl radical, [CH3] + C[N]c1ccnc(Cc2ccccc2)c1", "enthalpy_of_homolysis_ev": 3.240}

## CC(=O)C1NCCCC1C(C(=O)C1CC1)[N+](=O)[O-]

{"bond": "C-H", "radicals_formed": "CC(=O)C1NCCCC1C(C(=O)C1[CH]C1)[N+](=O)[O-] + hydrogen atom, [H]", "enthalpy_of_homolysis_ev": 4.773}
{"bond": "C-H", "radicals_formed": "CC(=O)C1NCCCC1C(C(=O)[C]1CC1)[N+](=O)[O-] + hydrogen atom, [H]", "enthalpy_of_homolysis_ev": 4.570}
{"bond": "C-H", "radicals_formed": "CC(=O)C1NCC[CH]C1C(C(=O)C1CC1)[N+](=O)[O-] + hydrogen atom, [H]", "enthalpy_of_homolysis_ev": 4.351}
{"bond": "C-H", "radicals_formed": "CC(=O)C1NC[CH]CC1C(C(=O)C1CC1)[N+](=O)[O-] + hydrogen atom, [H]", "enthalpy_of_homolysis_ev": 4.337}
{"bond": "C-C", "radicals_formed": "CC(=O)C1NCCCC1C([C]=O)[N+](=O)[O-] + [CH]1CC1", "enthalpy_of_homolysis_ev": 4.276}
{"bond": "C-H", "radicals_formed": "CC(=O)C1NCCC[C]1C(C(=O)C1CC1)[N+](=O)[O-] + hydrogen atom, [H]", "enthalpy_of_homolysis_ev": 4.276}
{"bond": "C-H", "radicals_formed": "[CH2]C(=O)C1NCCCC1C(C(=O)C1CC1)[N+](=O)[O-] + hydrogen atom, [H]", "enthalpy_of_homolysis_ev": 4.221}
{"bond": "N-H", "radicals_formed": "CC(=O)C1[N]CCCC1C(C(=O)C1CC1)[N+](=O)[O-] + hydrogen atom, [H]", "enthalpy_of_homolysis_ev": 4.151}
{"bond": "C-H", "radicals_formed": "CC(=O)C1N[CH]CCC1C(C(=O)C1CC1)[N+](=O)[O-] + hydrogen atom, [H]", "enthalpy_of_homolysis_ev": 4.019}
{"bond": "C-H", "radicals_formed": "CC(=O)C1NCCCC1[C](C(=O)C1CC1)[N+](=O)[O-] + hydrogen atom, [H]", "enthalpy_of_homolysis_ev": 3.945}
{"bond": "C-C", "radicals_formed": "CC(=O)C1[CH]CCCN1 + O=C([CH][N+](=O)[O-])C1CC1", "enthalpy_of_homolysis_ev": 3.804}
{"bond": "C-C", "radicals_formed": "methyl radical, [CH3] + O=[C]C1NCCCC1C(C(=O)C1CC1)[N+](=O)[O-]", "enthalpy_of_homolysis_ev": 3.632}
{"bond": "C-C", "radicals_formed": "CC(=O)C1NCCCC1[CH][N+](=O)[O-] + O=[C]C1CC1", "enthalpy_of_homolysis_ev": 3.330}
{"bond": "C-C", "radicals_formed": "acetyl radical, C[C]=O + O=C(C1CC1)C(C1[CH]NCCC1)[N+](=O)[O-]", "enthalpy_of_homolysis_ev": 3.253}

## CC(=O)N1CCOC([N+](=O)[O-])C1

{"bond": "C-H", "radicals_formed": "[CH2]C(=O)N1CCOC([N+](=O)[O-])C1 + hydrogen atom, [H]", "enthalpy_of_homolysis_ev": 4.309}
{"bond": "C-H", "radicals_formed": "CC(=O)N1C[CH]OC([N+](=O)[O-])C1 + hydrogen atom, [H]", "enthalpy_of_homolysis_ev": 4.298}
{"bond": "C-H", "radicals_formed": "CC(=O)N1[CH]COC([N+](=O)[O-])C1 + hydrogen atom, [H]", "enthalpy_of_homolysis_ev": 4.113}
{"bond": "C-H", "radicals_formed": "CC(=O)N1CCO[C]([N+](=O)[O-])C1 + hydrogen atom, [H]", "enthalpy_of_homolysis_ev": 4.070}
{"bond": "C-N", "radicals_formed": "acetyl radical, C[C]=O + O=[N+]([O-])C1C[N]CCO1", "enthalpy_of_homolysis_ev": 3.977}
{"bond": "C-H", "radicals_formed": "CC(=O)N1[CH]C([N+](=O)[O-])OCC1 + hydrogen atom, [H]", "enthalpy_of_homolysis_ev": 3.972}
{"bond": "C-C", "radicals_formed": "methyl radical, [CH3] + O=[C]N1CCOC([N+](=O)[O-])C1", "enthalpy_of_homolysis_ev": 3.834}
{"bond": "C-N", "radicals_formed": "CC(=O)N1C[CH]OCC1 + O=[N+][O-]", "enthalpy_of_homolysis_ev": 2.622}

## COP(=O)(OC)OCC(=O)OCC(N)=O

{"bond": "O-P", "radicals_formed": "CO[P](=O)OC + NC(=O)COC(=O)C[O]", "enthalpy_of_homolysis_ev": 5.139}
{"bond": "N-H", "radicals_formed": "COP(=O)(OC)OCC(=O)OCC([NH])=O + hydrogen atom, [H]", "enthalpy_of_homolysis_ev": 4.992}
{"bond": "O-P", "radicals_formed": "methoxy radical, C[O] + CO[P](=O)OCC(=O)OCC(N)=O", "enthalpy_of_homolysis_ev": 4.979}
{"bond": "C-N", "radicals_formed": "COP(=O)(OC)OCC(=O)OC[C]=O + amino radical, [NH2]", "enthalpy_of_homolysis_ev": 4.582}
{"bond": "C-O", "radicals_formed": "COP(=O)(OC)OC[C]=O + NC(=O)C[O]", "enthalpy_of_homolysis_ev": 4.456}
{"bond": "C-H", "radicals_formed": "[CH2]OP(=O)(OC)OCC(=O)OCC(N)=O + hydrogen atom, [H]", "enthalpy_of_homolysis_ev": 4.360}
{"bond": "C-C", "radicals_formed": "[CH2]OP(=O)(OC)OC + NC(=O)CO[C]=O", "enthalpy_of_homolysis_ev": 4.192}
{"bond": "C-H", "radicals_formed": "COP(=O)(OC)OCC(=O)O[CH]C(N)=O + hydrogen atom, [H]", "enthalpy_of_homolysis_ev": 4.159}
{"bond": "C-O", "radicals_formed": "methyl radical, [CH3] + COP([O])(=O)OCC(=O)OCC(N)=O", "enthalpy_of_homolysis_ev": 4.120}
{"bond": "C-H", "radicals_formed": "COP(=O)(OC)O[CH]C(=O)OCC(N)=O + hydrogen atom, [H]", "enthalpy_of_homolysis_ev": 4.102}
{"bond": "C-O", "radicals_formed": "COP(=O)(OC)OCC([O])=O + [CH2]C(N)=O", "enthalpy_of_homolysis_ev": 3.999}
{"bond": "C-C", "radicals_formed": "[CH2]OC(=O)COP(=O)(OC)OC + N[C]=O", "enthalpy_of_homolysis_ev": 3.928}
{"bond": "C-O", "radicals_formed": "COP([O])(=O)OC + [CH2]C(=O)OCC(N)=O", "enthalpy_of_homolysis_ev": 3.919}

## C=CC(OCC=CS(C)=O)C(=C)C

{"bond": "C-H", "radicals_formed": "C=CC(OC[C]=CS(C)=O)C(=C)C + hydrogen atom, [H]", "enthalpy_of_homolysis_ev": 4.868}
{"bond": "C-H", "radicals_formed": "[CH]=C(C)C(C=C)OCC=CS(C)=O + hydrogen atom, [H]", "enthalpy_of_homolysis_ev": 4.855}
{"bond": "C-H", "radicals_formed": "[CH]=CC(OCC=CS(C)=O)C(=C)C + hydrogen atom, [H]", "enthalpy_of_homolysis_ev": 4.847}
{"bond": "C-H", "radicals_formed": "C=CC(OCC=[C]S(C)=O)C(=C)C + hydrogen atom, [H]", "enthalpy_of_homolysis_ev": 4.825}
{"bond": "C-H", "radicals_formed": "C=[C]C(OCC=CS(C)=O)C(=C)C + hydrogen atom, [H]", "enthalpy_of_homolysis_ev": 4.766}
{"bond": "C-H", "radicals_formed": "[CH2]S(=O)C=CCOC(C=C)C(=C)C + hydrogen atom, [H]", "enthalpy_of_homolysis_ev": 4.436}
{"bond": "C-C", "radicals_formed": "C=[C]C(C=C)OCC=CS(C)=O + methyl radical, [CH3]", "enthalpy_of_homolysis_ev": 4.434}
{"bond": "C-C", "radicals_formed": "[CH2]OC(C=C)C(=C)C + [CH]=CS(C)=O", "enthalpy_of_homolysis_ev": 4.294}
{"bond": "C-H", "radicals_formed": "[CH2]C(=C)C(C=C)OCC=CS(C)=O + hydrogen atom, [H]", "enthalpy_of_homolysis_ev": 3.872}
{"bond": "C-C", "radicals_formed": "vinyl radical, [CH]=C + C=C(C)[CH]OCC=CS(C)=O", "enthalpy_of_homolysis_ev": 3.667}
{"bond": "C-C", "radicals_formed": "C=C[CH]OCC=CS(C)=O + C=[C]C", "enthalpy_of_homolysis_ev": 3.531}
{"bond": "C-H", "radicals_formed": "C=CC(O[CH]C=CS(C)=O)C(=C)C + hydrogen atom, [H]", "enthalpy_of_homolysis_ev": 3.465}
{"bond": "C-H", "radicals_formed": "C=C[C](OCC=CS(C)=O)C(=C)C + hydrogen atom, [H]", "enthalpy_of_homolysis_ev": 3.290}
{"bond": "C-O", "radicals_formed": "C=CC([O])C(=C)C + [CH2]C=CS(C)=O", "enthalpy_of_homolysis_ev": 3.186}
{"bond": "C-S", "radicals_formed": "[CH]=CCOC(C=C)C(=C)C + C[S]=O", "enthalpy_of_homolysis_ev": 2.889}
{"bond": "C-O", "radicals_formed": "C=C[CH]C(=C)C + CS(=O)C=CC[O]", "enthalpy_of_homolysis_ev": 2.792}
{"bond": "C-S", "radicals_formed": "C=CC(OCC=C[S]=O)C(=C)C + methyl radical, [CH3]", "enthalpy_of_homolysis_ev": 2.218}

## C[Si](C)(C)C(CN)C[N+](=O)[O-]

{"bond": "C-H", "radicals_formed": "[CH2][Si](C)(C)C(CN)C[N+](=O)[O-] + hydrogen atom, [H]", "enthalpy_of_homolysis_ev": 4.386}
{"bond": "N-H", "radicals_formed": "C[Si](C)(C)C(C[NH])C[N+](=O)[O-] + hydrogen atom, [H]", "enthalpy_of_homolysis_ev": 4.369}
{"bond": "C-H", "radicals_formed": "C[Si](C)(C)[C](CN)C[N+](=O)[O-] + hydrogen atom, [H]", "enthalpy_of_homolysis_ev": 4.111}
{"bond": "C-Si", "radicals_formed": "methyl radical, [CH3] + C[Si](C)C(CN)C[N+](=O)[O-]", "enthalpy_of_homolysis_ev": 4.027}
{"bond": "C-H", "radicals_formed": "C[Si](C)(C)C([CH][N+](=O)[O-])CN + hydrogen atom, [H]", "enthalpy_of_homolysis_ev": 4.016}
{"bond": "C-H", "radicals_formed": "C[Si](C)(C)C([CH]N)C[N+](=O)[O-] + hydrogen atom, [H]", "enthalpy_of_homolysis_ev": 3.969}
{"bond": "C-Si", "radicals_formed": "C[Si](C)C + NC[CH]C[N+](=O)[O-]", "enthalpy_of_homolysis_ev": 3.802}
{"bond": "C-C", "radicals_formed": "C[Si](C)(C)[CH]CN + [CH2][N+](=O)[O-]", "enthalpy_of_homolysis_ev": 3.787}
{"bond": "C-N", "radicals_formed": "[CH2]C(C[N+](=O)[O-])[Si](C)(C)C + amino radical, [NH2]", "enthalpy_of_homolysis_ev": 3.661}
{"bond": "C-C", "radicals_formed": "C[Si](C)(C)[CH]C[N+](=O)[O-] + [CH2]N", "enthalpy_of_homolysis_ev": 3.454}
{"bond": "C-N", "radicals_formed": "[CH2]C(CN)[Si](C)(C)C + O=[N+][O-]", "enthalpy_of_homolysis_ev": 2.636}